Effects of one substituent (calculated, gas phase, 298.15 K, from a machine-learned potential, ±0.03 eV):

Bond dissociation enthalpy

{"substituent": "H", "molecule": "O=CCC(=O)C(F)F", "product": "[CH]=O + [CH2]C(=O)C(F)F", "bond_dissociation_enthalpy_ev": 3.226}
{"substituent": "formyl", "molecule": "O=CC(=O)CC(=O)C(F)F", "product": "O=[C]C=O + [CH2]C(=O)C(F)F", "bond_dissociation_enthalpy_ev": 3.233}
{"substituent": "methyl", "molecule": "CC(=O)CC(=O)C(F)F", "product": "C[C]=O + [CH2]C(=O)C(F)F", "bond_dissociation_enthalpy_ev": 3.271}
{"substituent": "vinyl", "molecule": "C=CC(=O)CC(=O)C(F)F", "product": "C=C[C]=O + [CH2]C(=O)C(F)F", "bond_dissociation_enthalpy_ev": 3.276}
{"substituent": "ethyl", "molecule": "CCC(=O)CC(=O)C(F)F", "product": "CC[C]=O + [CH2]C(=O)C(F)F", "bond_dissociation_enthalpy_ev": 3.287}
{"substituent": "4-(trifluoromethyl)phenyl", "molecule": "O=C(CC(=O)C(F)F)c1ccc(C(F)(F)F)cc1", "product": "O=[C]c1ccc(C(F)(F)F)cc1 + [CH2]C(=O)C(F)F", "bond_dissociation_enthalpy_ev": 3.301}
{"substituent": "2-hydroxyethyl", "molecule": "O=C(CCO)CC(=O)C(F)F", "product": "O=[C]CCO + [CH2]C(=O)C(F)F", "bond_dissociation_enthalpy_ev": 3.303}
{"substituent": "cyano", "molecule": "N#CC(=O)CC(=O)C(F)F", "product": "N#C[C]=O + [CH2]C(=O)C(F)F", "bond_dissociation_enthalpy_ev": 3.312}

Deprotonation enthalpy

{"substituent": "carbamoyl", "molecule": "NC(=O)CNC(=O)OCCc1ccccc1", "product": "NC(=O)C[N-]C(=O)OCCc1ccccc1", "deprotonation_enthalpy_ev": 15.027}
{"substituent": "acetamido", "molecule": "CC(=O)NCNC(=O)OCCc1ccccc1", "product": "CC(=O)NC[N-]C(=O)OCCc1ccccc1", "deprotonation_enthalpy_ev": 15.126}
{"substituent": "fluoro", "molecule": "O=C(NCF)OCCc1ccccc1", "product": "O=C([N-]CF)OCCc1ccccc1", "deprotonation_enthalpy_ev": 15.183}
{"substituent": "hydroxymethyl", "molecule": "O=C(NCCO)OCCc1ccccc1", "product": "O=C([N-]CCO)OCCc1ccccc1", "deprotonation_enthalpy_ev": 15.221}
{"substituent": "hydroxy", "molecule": "O=C(NCO)OCCc1ccccc1", "product": "O=C([N-]CO)OCCc1ccccc1", "deprotonation_enthalpy_ev": 15.224}
{"substituent": "acetoxy", "molecule": "CC(=O)OCNC(=O)OCCc1ccccc1", "product": "CC(=O)OC[N-]C(=O)OCCc1ccccc1", "deprotonation_enthalpy_ev": 15.268}
{"substituent": "methoxycarbonyl", "molecule": "COC(=O)CNC(=O)OCCc1ccccc1", "product": "COC(=O)C[N-]C(=O)OCCc1ccccc1", "deprotonation_enthalpy_ev": 15.313}
{"substituent": "isopropyl", "molecule": "CC(C)CNC(=O)OCCc1ccccc1", "product": "CC(C)C[N-]C(=O)OCCc1ccccc1", "deprotonation_enthalpy_ev": 15.484}

Proton affinity

{"substituent": "H", "molecule": "CCCC(=S)OC", "product": "CCCC(=S)[OH+]C", "proton_affinity_ev": 7.672}
{"substituent": "4-nitrophenyl", "molecule": "CCCC(=S)OCc1ccc([N+](=O)[O-])cc1", "product": "CCCC(=S)[OH+]Cc1ccc([N+](=O)[O-])cc1", "proton_affinity_ev": 7.685}
{"substituent": "ethynyl", "molecule": "C#CCOC(=S)CCC", "product": "C#CC[OH+]C(=S)CCC", "proton_affinity_ev": 7.705}
{"substituent": "carboxy", "molecule": "CCCC(=S)OCC(=O)O", "product": "CCCC(=S)[OH+]CC(=O)O", "proton_affinity_ev": 7.796}
{"substituent": "4-(trifluoromethyl)phenyl", "molecule": "CCCC(=S)OCc1ccc(C(F)(F)F)cc1", "product": "CCCC(=S)[OH+]Cc1ccc(C(F)(F)F)cc1", "proton_affinity_ev": 7.813}
{"substituent": "dimethylphosphino", "molecule": "CCCC(=S)OCP(C)C", "product": "CCCC(=S)[OH+]CP(C)C", "proton_affinity_ev": 7.949}
{"substituent": "benzyl", "molecule": "CCCC(=S)OCCc1ccccc1", "product": "CCCC(=S)[OH+]CCc1ccccc1", "proton_affinity_ev": 8.153}